**Computed conformers of NC/C=C/[C@H](C=O)c1ccco1 (gas phase, atoms numbered as in the SMILES, hydrogens last, ±0.004 eV)**

conformer,shape,ΔE (eV)
1,H13-N1-C2-C3 -59°; N1-C2-C3-C4 0°; C3-C4-C5-C6 135°; C4-C5-C6-O7 9°; C4-C5-C8-C9 -109°,0.000
2,H13-N1-C2-C3 -60°; N1-C2-C3-C4 1°; C3-C4-C5-C6 127°; C4-C5-C6-O7 1°; C4-C5-C8-C9 88°,0.007
3,H13-N1-C2-C3 176°; N1-C2-C3-C4 -3°; C3-C4-C5-C6 -121°; C4-C5-C6-O7 6°; C4-C5-C8-C9 10°,0.011
4,H13-N1-C2-C3 66°; N1-C2-C3-C4 -121°; C3-C4-C5-C6 -125°; C4-C5-C6-O7 4°; C4-C5-C8-C9 8°,0.012
5,H13-N1-C2-C3 -64°; N1-C2-C3-C4 -117°; C3-C4-C5-C6 122°; C4-C5-C6-O7 94°; C4-C5-C8-C9 -112°,0.022